Isomers, calculated (isolated molecules, 298.15 K)

**C10H11BO3 (±0.6 kcal/mol)**

{"isomer": "CC(=O)/C=C/c1cccc(B(O)O)c1", "delta_h_relative_to_the_lowest_isomer_listed_kcal_per_mol": 0.0}
{"isomer": "OB(O)c1cccc(/C=C/[C@@H]2CO2)c1", "delta_h_relative_to_the_lowest_isomer_listed_kcal_per_mol": 30.5}
{"isomer": "OB(O)[C@@H]1C=C(Oc2ccccc2)C1", "delta_h_relative_to_the_lowest_isomer_listed_kcal_per_mol": 34.6}
{"isomer": "COc1ccc(CC#CB(O)O)cc1", "delta_h_relative_to_the_lowest_isomer_listed_kcal_per_mol": 35.8}

**C8H12FN3 (±0.5 kcal/mol)**

{"isomer": "CC(C)c1cc(F)nc(CN)n1", "delta_h_relative_to_the_lowest_isomer_listed_kcal_per_mol": 0.0}
{"isomer": "CCc1ncncc1N(C)CF", "delta_h_relative_to_the_lowest_isomer_listed_kcal_per_mol": 17.2}
{"isomer": "CC(C)c1nnncc1[C@@H](C)F", "delta_h_relative_to_the_lowest_isomer_listed_kcal_per_mol": 46.9}

**C7H10O2Si (±0.2 kcal/mol)**

{"isomer": "CC#C[C@@H](O)/C=C/C(=O)[SiH3]", "delta_h_relative_to_the_lowest_isomer_listed_kcal_per_mol": 0.0}
{"isomer": "CC#C[C@@H](O)/C=C\\C(=O)[SiH3]", "delta_h_relative_to_the_lowest_isomer_listed_kcal_per_mol": 2.2}

**C8H15BrO4 (±0.2 kcal/mol)**

{"isomer": "CCOCO[C@@H]1COCC[C@@]1(O)Br", "delta_h_relative_to_the_lowest_isomer_listed_kcal_per_mol": 0.0}
{"isomer": "CCOCO[C@@H]1COCC[C@]1(O)Br", "delta_h_relative_to_the_lowest_isomer_listed_kcal_per_mol": 4.3}

**C7H13NO5 (±0.6 kcal/mol)**

{"isomer": "CC(=O)O[C@@H](O)C(=O)OCN(C)C", "delta_h_relative_to_the_lowest_isomer_listed_kcal_per_mol": 0.0}
{"isomer": "CC(=O)OCOC(=O)[C@@H](O)N(C)C", "delta_h_relative_to_the_lowest_isomer_listed_kcal_per_mol": 4.4}
{"isomer": "COC(=O)COC(=O)[C@@H](O)N(C)C", "delta_h_relative_to_the_lowest_isomer_listed_kcal_per_mol": 9.4}
{"isomer": "CC(C)(C)[C@@H](O)C(=O)OC[N+](=O)[O-]", "delta_h_relative_to_the_lowest_isomer_listed_kcal_per_mol": 58.1}

**C12H19BF3N2O3P (±0.3 kcal/mol)**

{"isomer": "CP(C)[C@@H]1CC[C@@](OCc2c[nH]cn2)(C(F)(F)F)[C@H]1B(O)O", "delta_h_relative_to_the_lowest_isomer_listed_kcal_per_mol": 0.0}
{"isomer": "CP(C)[C@@H]1CC[C@@](OCc2c[nH]cn2)(C(F)(F)F)[C@@H]1B(O)O", "delta_h_relative_to_the_lowest_isomer_listed_kcal_per_mol": 1.0}
{"isomer": "CP(C)[C@@H]1CC[C@](OCc2c[nH]cn2)(C(F)(F)F)[C@H]1B(O)O", "delta_h_relative_to_the_lowest_isomer_listed_kcal_per_mol": 1.4}
{"isomer": "CP(C)[C@@H]1CC[C@](OCc2c[nH]cn2)(C(F)(F)F)[C@@H]1B(O)O", "delta_h_relative_to_the_lowest_isomer_listed_kcal_per_mol": 3.9}

**C15H20BrF2NO (±0.3 kcal/mol)**

{"isomer": "C#C[C@@H]([C@H]1CC[C@@H]2C[C@@H]2[C@@H]1C(F)F)[C@H]1N[C@H](Br)CCO1", "delta_h_relative_to_the_lowest_isomer_listed_kcal_per_mol": 0.0}
{"isomer": "C#C[C@@H]([C@H]1CC[C@@H]2C[C@@H]2[C@H]1C(F)F)[C@@H]1N[C@H](Br)CCO1", "delta_h_relative_to_the_lowest_isomer_listed_kcal_per_mol": 2.9}
{"isomer": "C#C[C@@H]([C@H]1CC[C@@H]2C[C@H]2[C@@H]1C(F)F)[C@@H]1N[C@@H](Br)CCO1", "delta_h_relative_to_the_lowest_isomer_listed_kcal_per_mol": 25.2}
{"isomer": "C#C[C@@H]([C@@H]1CC[C@@H]2C[C@H]2[C@@H]1C(F)F)[C@@H]1N[C@@H](Br)CCO1", "delta_h_relative_to_the_lowest_isomer_listed_kcal_per_mol": 25.5}

**C10H11ClOS (±0.2 kcal/mol)**

{"isomer": "CSCO/C=C\\c1ccc(Cl)cc1", "delta_h_relative_to_the_lowest_isomer_listed_kcal_per_mol": 0.0}
{"isomer": "CSCO/C=C/c1ccc(Cl)cc1", "delta_h_relative_to_the_lowest_isomer_listed_kcal_per_mol": 1.2}